## Computed geometry of C[C@H](C/C(O)=N/c1cc[nH]c1)[C@H]1C[C@](C(N)=O)([N+](=O)[O-])[C@H](Br)CN1, C14H20BrN5O4 (gas phase, Å, at the energy minimum)

44
C14H20BrN5O4
H 3.257 -1.120 -1.905
C 0.951 0.423 -1.634
C -1.435 0.820 2.623
H 0.782 -1.595 -0.845
H 0.454 -0.487 4.997
C -1.462 0.569 4.852
H 3.402 0.385 -2.814
O -2.727 -2.387 -2.762
C -1.186 1.460 -1.946
O -0.797 -3.290 -2.367
H -0.902 2.156 -2.741
C -1.626 0.133 -2.590
C 0.437 -1.023 -1.704
H -1.852 0.667 5.849
C -0.300 -0.007 4.399
H 3.409 0.301 0.859
N -0.101 1.214 -1.000
H -0.465 -2.196 0.507
C -1.094 -1.032 -1.767
H -2.036 1.866 -1.403
C 2.430 0.007 0.472
N -2.141 1.061 3.775
C 3.402 -0.043 -1.812
H -1.827 1.058 1.649
H -2.702 0.069 -2.671
C -1.836 -0.980 -0.400
C 1.398 0.464 1.448
H 1.108 0.772 -2.666
H -1.793 -1.723 1.452
N -1.409 -1.857 0.531
H 2.405 -1.081 0.460
H 4.385 0.121 -1.372
Br -0.994 -0.024 -4.438
O -2.804 -0.260 -0.252
H 0.635 2.012 2.193
C -0.280 0.152 2.985
N -1.576 -2.352 -2.369
H 0.820 -1.524 -2.590
H -3.041 1.499 3.809
O 1.342 1.811 1.561
N 0.696 -0.368 2.107
C 2.311 0.580 -0.946
H 0.266 2.090 -0.650
H 2.496 1.657 -0.885

Rotational constants (GHz): 0.341, 0.141, 0.122